Tautomers, computed (isolated molecules, 298.15 K, ±1.7 kJ/mol):

tautomer A      tautomer B      ΔH (A to B) (kJ/mol)  ΔG (A to B) (kJ/mol)  B at equilibrium (%)
CSC(N)C(=O)OCS  CSC(=N)C(O)OCS  65                    65                    <1
CSC(N)C(=O)OCS  CSC(N)=C(O)OCS  87                    86                    <1